**Reaction enthalpies from bond strengths, calculated (gas phase, 298.15 K, bond dissociation enthalpies in kcal/mol, ±0.6 kcal/mol)**

O=C(C=CCBr)CCc1ccccc1 + hydrogen peroxide, OO -> O=C(C=CCBr)CCO + phenol, Oc1ccccc1: ΔH -54.6 kcal/mol
  broken: C-C in O=C(C=CCBr)CCc1ccccc1 103.0, O-O in hydrogen peroxide, OO 50.1
  formed: C-O in O=C(C=CCBr)CCO 96.4, C-O in phenol, Oc1ccccc1 111.3